# Conformers (calculated, gas phase, atoms numbered as in the SMILES, hydrogens last, ±0.4 kJ/mol)

## COc1ccc(N(S)C(=O)O)cc1

conformer: shape, energy above the lowest (kJ/mol)
1: C1-O2-C3-C4 0°; C5-C6-N7-S8 -119°; C6-N7-S8-H19 84°; C6-N7-C9-O10 3°; N7-C9-O11-H20 -179°, 0.0
2: C1-O2-C3-C4 179°; C5-C6-N7-S8 123°; C6-N7-S8-H19 -86°; C6-N7-C9-O10 -4°; N7-C9-O11-H20 179°, 0.2
3: C1-O2-C3-C4 -180°; C5-C6-N7-S8 67°; C6-N7-S8-H19 -99°; C6-N7-C9-O10 176°; N7-C9-O11-H20 179°, 0.5
4: C1-O2-C3-C4 -1°; C5-C6-N7-S8 -117°; C6-N7-S8-H19 83°; C6-N7-C9-O10 3°; N7-C9-O11-H20 0°, 4.5
5: C1-O2-C3-C4 180°; C5-C6-N7-S8 -79°; C6-N7-S8-H19 -90°; C6-N7-C9-O10 171°; N7-C9-O11-H20 0°, 12.2

## C=C[C@H](CC#N)C[C@H](C=C)CC(C)=O

1: C1-C2-C3-C4 -120°; C2-C3-C4-C5 -63°; C2-C3-C7-C8 -65°; C3-C7-C8-C9 -67°; C7-C8-C9-C10 -19°, 0.0
2: C1-C2-C3-C4 -108°; C2-C3-C4-C5 66°; C2-C3-C7-C8 -56°; C3-C7-C8-C9 -60°; C7-C8-C9-C10 -110°, 0.4
3: C1-C2-C3-C4 -114°; C2-C3-C4-C5 -61°; C2-C3-C7-C8 -58°; C3-C7-C8-C9 -57°; C7-C8-C9-C10 -109°, 1.8
4: C1-C2-C3-C4 -116°; C2-C3-C4-C5 -63°; C2-C3-C7-C8 -59°; C3-C7-C8-C9 -58°; C7-C8-C9-C10 -69°, 3.5
5: C1-C2-C3-C4 -113°; C2-C3-C4-C5 64°; C2-C3-C7-C8 -58°; C3-C7-C8-C9 -61°; C7-C8-C9-C10 -112°, 5.9

## C=C[C@@H](CC#N)C[C@H](C=C)CC(C)=O

1: C1-C2-C3-C4 -121°; C2-C3-C4-C5 72°; C2-C3-C7-C8 178°; C3-C7-C8-C9 -56°; C7-C8-C9-C10 131°, 0.0
2: C1-C2-C3-C4 126°; C2-C3-C4-C5 -171°; C2-C3-C7-C8 76°; C3-C7-C8-C9 -161°; C7-C8-C9-C10 -10°, 1.9
3: C1-C2-C3-C4 119°; C2-C3-C4-C5 69°; C2-C3-C7-C8 -175°; C3-C7-C8-C9 -54°; C7-C8-C9-C10 -117°, 4.5
4: C1-C2-C3-C4 -5°; C2-C3-C4-C5 74°; C2-C3-C7-C8 179°; C3-C7-C8-C9 -55°; C7-C8-C9-C10 -111°, 6.8
5: C1-C2-C3-C4 111°; C2-C3-C4-C5 65°; C2-C3-C7-C8 80°; C3-C7-C8-C9 -63°; C7-C8-C9-C10 137°, 7.7

## COCC(=O)/C=C\CC1CC1

1: C1-O2-C3-C4 -70°; O2-C3-C4-O5 146°; C3-C4-C6-C7 -176°; C6-C7-C8-C9 -107°; C7-C8-C9-C10 83°, 0.0
2: C1-O2-C3-C4 180°; O2-C3-C4-O5 -173°; C3-C4-C6-C7 -165°; C6-C7-C8-C9 -108°; C7-C8-C9-C10 84°, 0.1
3: C1-O2-C3-C4 72°; O2-C3-C4-O5 -153°; C3-C4-C6-C7 -166°; C6-C7-C8-C9 147°; C7-C8-C9-C10 82°, 0.3
4: C1-O2-C3-C4 -179°; O2-C3-C4-O5 173°; C3-C4-C6-C7 162°; C6-C7-C8-C9 95°; C7-C8-C9-C10 81°, 1.0
5: C1-O2-C3-C4 178°; O2-C3-C4-O5 -178°; C3-C4-C6-C7 -163°; C6-C7-C8-C9 141°; C7-C8-C9-C10 80°, 1.2

## O=[N+]([O-])N1CC[C@H](c2ccccc2)C1

1: O1-N2-N4-C5 -165°; C6-C7-C8-C9 -62°, 0.0
2: O1-N2-N4-C5 159°; C6-C7-C8-C9 120°, 0.4
3: O1-N2-N4-C5 -164°; C6-C7-C8-C9 -19°, 3.4
4: O1-N2-N4-C5 -30°; C6-C7-C8-C9 -69°, 10.5

## CC/C(=N/[C@H]1CC[C@H](O)C[C@]1(Br)NC(C)=O)C1CC1

1: C1-C2-C3-N4 106°; C3-N4-C5-C6 116°; C7-C8-O9-H31 56°; C10-C11-N13-C14 -179°; C11-N13-C14-C15 180°; N4 on C5 axial; O9 on C8 axial; Br12 on C11 equatorial; N13 on C11 axial; hydrogen bond N13-H···O9 2.13 Å, 0.0
2: C1-C2-C3-N4 84°; C3-N4-C5-C6 81°; C7-C8-O9-H31 69°; C10-C11-N13-C14 52°; C11-N13-C14-C15 165°; N4 on C5 equatorial; O9 on C8 equatorial; Br12 on C11 axial; N13 on C11 equatorial, 5.1
3: C1-C2-C3-N4 115°; C3-N4-C5-C6 85°; C7-C8-O9-H31 -63°; C10-C11-N13-C14 -65°; C11-N13-C14-C15 -174°; N4 on C5 equatorial; O9 on C8 equatorial; Br12 on C11 axial; N13 on C11 equatorial, 11.0
4: C1-C2-C3-N4 -113°; C3-N4-C5-C6 124°; C7-C8-O9-H31 56°; C10-C11-N13-C14 -177°; C11-N13-C14-C15 -6°; N4 on C5 axial; O9 on C8 axial; Br12 on C11 equatorial; N13 on C11 axial; hydrogen bond N13-H···O9 2.11 Å, 14.9
5: C1-C2-C3-N4 83°; C3-N4-C5-C6 83°; C7-C8-O9-H31 61°; C10-C11-N13-C14 49°; C11-N13-C14-C15 166°, 18.2